## Bonds broken and formed (computed, isolated molecules, 298.15 K, bond dissociation enthalpies in kJ/mol, ±2 kJ/mol)

CC(=O)NCC=NCC=O + ClCl -> CC(=O)NCCl + O=CCN=CCl; broken C-C in CC(=O)NCC=NCC=O 360, Cl-Cl in ClCl 242; formed C-Cl in CC(=O)NCCl 323, C-Cl in O=CCN=CCl 365; ΔH 602 - 688 = -86 kJ/mol